Isomers, computed (isolated molecules, 298.15 K)

C6H14N2O2S (±0.2 kcal/mol):

isomer                   relative enthalpy (kcal/mol)
CO/C(CCN)=N\C[S@@](C)=O  4.1
CO/C(CCN)=N/C[S@@](C)=O  0.0

C6H10ClNO2 (±0.2 kcal/mol):

isomer                        relative enthalpy (kcal/mol)
CC(=O)N[C@@H](Cl)C[C@H]1CO1   2.7
CC(=O)N[C@@H](Cl)C[C@@H]1CO1  0.0

C6H16FNSi (±0.4 kcal/mol):

isomer                   relative enthalpy (kcal/mol)
C[Si](C)(C)C[C@@H](N)CF  0.0
C[Si](C)(C)[C@@H](N)CCF  5.8
C[Si](C)(C)[C@@H](F)CCN  6.4

C11H12N2O3 (±0.3 kcal/mol):

isomer                         relative enthalpy (kcal/mol)
NC(=O)/C=C/C(=O)OCc1ccc(N)cc1  0.0
NC(=O)/C=C\C(=O)OCc1ccc(N)cc1  1.6

C10H12BNO3 (±0.2 kcal/mol):

isomer                                relative enthalpy (kcal/mol)
Cc1ccc([C@@H]2C(=O)N[C@H]2B(O)O)cc1   0.6
Cc1ccc([C@@H]2C(=O)N[C@@H]2B(O)O)cc1  0.0

C5H4F6O2 (±0.2 kcal/mol):

isomer                      relative enthalpy (kcal/mol)
O/C(=C\C(F)(F)F)COC(F)(F)F  0.0
O/C(=C/C(F)(F)F)COC(F)(F)F  2.5

C18H14N2S (±0.3 kcal/mol):

isomer                                 relative enthalpy (kcal/mol)
C(=N/c1cccc(/C=C/c2nccs2)c1)/c1ccccc1  4.7
C(=C\c1nccs1)/c1cccc(/N=C/c2ccccc2)c1  0.0
C(=C/c1nccs1)/c1cccc(/N=C\c2ccccc2)c1  7.2
C(=C/c1nccs1)/c1cccc(/N=C/c2ccccc2)c1  2.9

C15H17N3O5S (±1 kcal/mol):

isomer                                                 relative enthalpy (kcal/mol)
O=C(O[C@@]1(CCO)CSc2nonc2[C@@H]1CCO)c1ccccn1           61.4
O=C(O)OC(=O)n1cnnc1C#C[C@@H]1CCCO[C@@H]2SCC[C@@H]2C1   47.9
CS(=O)(=O)CO[C@@H]1C[C@@](Cc2cccnn2)(Oc2cccnc2)O1      71.2
CC(=O)[C@@H](CO)c1c(C)ccc2c(S(N)(=O)=O)cnc(C(N)=O)c12  0.0